Conformers, computed (isolated molecules, atoms numbered as in the SMILES, hydrogens last, from a machine-learned potential, ±0.4 kJ/mol)

**C[C@](CBr)(CC(=O)c1nnn[nH]1)c1cnnc(/C=N\O)c1**

{"conformer": "1", "shape": "C1-C2-C3-Br4 -65°; C1-C2-C5-C6 -174°; C2-C5-C6-O7 -40°; C5-C6-C8-N9 -1°; C1-C2-C13-C14 -75°", "delta_e_kj_per_mol": 0.0}
{"conformer": "2", "shape": "C1-C2-C3-Br4 67°; C1-C2-C5-C6 -170°; C2-C5-C6-O7 -77°; C5-C6-C8-N9 26°; C1-C2-C13-C14 22°; hydrogen bond N12-H···O20 2.08 Å", "delta_e_kj_per_mol": 1.6}
{"conformer": "3", "shape": "C1-C2-C3-Br4 -61°; C1-C2-C5-C6 -70°; C2-C5-C6-O7 11°; C5-C6-C8-N9 2°; C1-C2-C13-C14 -14°", "delta_e_kj_per_mol": 5.8}
{"conformer": "4", "shape": "C1-C2-C3-Br4 -65°; C1-C2-C5-C6 -178°; C2-C5-C6-O7 -3°; C5-C6-C8-N9 -1°; C1-C2-C13-C14 65°", "delta_e_kj_per_mol": 6.4}
{"conformer": "5", "shape": "C1-C2-C3-Br4 -64°; C1-C2-C5-C6 -177°; C2-C5-C6-O7 -4°; C5-C6-C8-N9 -2°; C1-C2-C13-C14 -118°; hydrogen bond O20-H···N16 1.74 Å", "delta_e_kj_per_mol": 7.8}

**C[C@](CBr)(CS(=O)(=O)Nc1cccn1CCO)[C@H]1CCC[C@H](S)C1**

{"conformer": "1", "shape": "C1-C2-C3-Br4 64°; C1-C2-C5-S6 69°; C2-C5-S6-O7 69°; C5-S6-N9-C10 -63°; S6-N9-C10-C11 90°; C2 on C18 equatorial; S23 on C22 axial", "delta_e_kj_per_mol": 0.0}
{"conformer": "2", "shape": "C1-C2-C3-Br4 -61°; C1-C2-C5-S6 -72°; C2-C5-S6-O7 51°; C5-S6-N9-C10 -57°; S6-N9-C10-C11 -52°; C2 on C18 equatorial; S23 on C22 axial; hydrogen bond N9-H···O17 2.07 Å", "delta_e_kj_per_mol": 7.1}
{"conformer": "3", "shape": "C1-C2-C3-Br4 65°; C1-C2-C5-S6 50°; C2-C5-S6-O7 161°; C5-S6-N9-C10 172°; S6-N9-C10-C11 71°; C2 on C18 equatorial; S23 on C22 axial", "delta_e_kj_per_mol": 14.4}
{"conformer": "4", "shape": "C1-C2-C3-Br4 -162°; C1-C2-C5-S6 50°; C2-C5-S6-O7 162°; C5-S6-N9-C10 -59°; S6-N9-C10-C11 95°; hydrogen bond O17-H···O7 2.25 Å", "delta_e_kj_per_mol": 23.3}
{"conformer": "5", "shape": "C1-C2-C3-Br4 -172°; C1-C2-C5-S6 43°; C2-C5-S6-O7 53°; C5-S6-N9-C10 132°; S6-N9-C10-C11 83°", "delta_e_kj_per_mol": 28.7}

**C[C@](CBr)(CS(=O)(=O)Nc1cccn1CCO)[C@H]1CCC[C@@H](S)C1**

{"conformer": "1", "shape": "C1-C2-C3-Br4 176°; C1-C2-C5-S6 45°; C2-C5-S6-O7 167°; C5-S6-N9-C10 -61°; S6-N9-C10-C11 93°; C2 on C18 equatorial; S23 on C22 equatorial", "delta_e_kj_per_mol": 0.0}
{"conformer": "2", "shape": "C1-C2-C3-Br4 -161°; C1-C2-C5-S6 45°; C2-C5-S6-O7 -85°; C5-S6-N9-C10 -77°; S6-N9-C10-C11 98°; C2 on C18 equatorial; S23 on C22 equatorial; hydrogen bond N9-H···O17 2.12 Å", "delta_e_kj_per_mol": 7.7}
{"conformer": "3", "shape": "C1-C2-C3-Br4 -57°; C1-C2-C5-S6 -163°; C2-C5-S6-O7 61°; C5-S6-N9-C10 -102°; S6-N9-C10-C11 89°; C2 on C18 equatorial; S23 on C22 equatorial; hydrogen bond O17-H···O8 2.12 Å", "delta_e_kj_per_mol": 9.2}
{"conformer": "4", "shape": "C1-C2-C3-Br4 -63°; C1-C2-C5-S6 -174°; C2-C5-S6-O7 75°; C5-S6-N9-C10 -148°; S6-N9-C10-C11 -94°; C2 on C18 equatorial; S23 on C22 equatorial", "delta_e_kj_per_mol": 9.7}
{"conformer": "5", "shape": "C1-C2-C3-Br4 159°; C1-C2-C5-S6 177°; C2-C5-S6-O7 60°; C5-S6-N9-C10 80°; S6-N9-C10-C11 60°; C2 on C18 equatorial; S23 on C22 equatorial", "delta_e_kj_per_mol": 26.4}

**C[C@](CBr)(CS(=O)(=O)Nc1cccn1CCO)[C@@H]1CCC[C@H](S)C1**

{"conformer": "1", "shape": "C1-C2-C3-Br4 -178°; C1-C2-C5-S6 47°; C2-C5-S6-O7 56°; C5-S6-N9-C10 57°; S6-N9-C10-C11 -93°; C2 on C18 equatorial; S23 on C22 equatorial; hydrogen bond O17-H···O8 2.24 Å", "delta_e_kj_per_mol": 0.0}
{"conformer": "2", "shape": "C1-C2-C3-Br4 -67°; C1-C2-C5-S6 -173°; C2-C5-S6-O7 88°; C5-S6-N9-C10 58°; S6-N9-C10-C11 -92°; C2 on C18 equatorial; S23 on C22 equatorial", "delta_e_kj_per_mol": 0.4}
{"conformer": "3", "shape": "C1-C2-C3-Br4 -175°; C1-C2-C5-S6 47°; C2-C5-S6-O7 45°; C5-S6-N9-C10 -75°; S6-N9-C10-C11 -62°; C2 on C18 equatorial; S23 on C22 equatorial", "delta_e_kj_per_mol": 7.7}
{"conformer": "4", "shape": "C1-C2-C3-Br4 -176°; C1-C2-C5-S6 48°; C2-C5-S6-O7 52°; C5-S6-N9-C10 48°; S6-N9-C10-C11 71°; C2 on C18 equatorial; S23 on C22 equatorial", "delta_e_kj_per_mol": 20.2}

**C[C@](CBr)(c1csnn1)N(C(N)=O)c1cnnnc1[N+](=O)[O-]**

{"conformer": "1", "shape": "C1-C2-C3-Br4 61°; C1-C2-C5-C6 125°; C1-C2-N10-C11 175°; C2-N10-C11-N12 -170°; N10-C11-N12-H29 174°; hydrogen bond N12-H···O21 2.27 Å", "delta_e_kj_per_mol": 0.0}
{"conformer": "2", "shape": "C1-C2-C3-Br4 -64°; C1-C2-C5-C6 3°; C1-C2-N10-C11 -62°; C2-N10-C11-N12 179°; N10-C11-N12-H29 41°; hydrogen bond N12-H···O21 2.11 Å", "delta_e_kj_per_mol": 3.9}
{"conformer": "3", "shape": "C1-C2-C3-Br4 -57°; C1-C2-C5-C6 125°; C1-C2-N10-C11 172°; C2-N10-C11-N12 -171°; N10-C11-N12-H29 175°; hydrogen bond N12-H···O22 2.19 Å", "delta_e_kj_per_mol": 4.8}
{"conformer": "4", "shape": "C1-C2-C3-Br4 171°; C1-C2-C5-C6 124°; C1-C2-N10-C11 -65°; C2-N10-C11-N12 -176°; N10-C11-N12-H29 23°", "delta_e_kj_per_mol": 8.6}

**C[C@H]1[C@H](NP(C)C)[C@H]1[C@H](C)CBr**

{"conformer": "1", "shape": "C2-C3-N4-P5 -145°; C3-N4-P5-C6 -87°; C3-C8-C9-C10 -85°; C8-C9-C11-Br12 -172°", "delta_e_kj_per_mol": 0.0}
{"conformer": "2", "shape": "C2-C3-N4-P5 -158°; C3-N4-P5-C6 67°; C3-C8-C9-C10 -85°; C8-C9-C11-Br12 63°", "delta_e_kj_per_mol": 0.6}
{"conformer": "3", "shape": "C2-C3-N4-P5 76°; C3-N4-P5-C6 -170°; C3-C8-C9-C10 -84°; C8-C9-C11-Br12 -174°", "delta_e_kj_per_mol": 0.8}
{"conformer": "4", "shape": "C2-C3-N4-P5 -145°; C3-N4-P5-C6 170°; C3-C8-C9-C10 -86°; C8-C9-C11-Br12 61°", "delta_e_kj_per_mol": 2.0}
{"conformer": "5", "shape": "C2-C3-N4-P5 75°; C3-N4-P5-C6 88°; C3-C8-C9-C10 -84°; C8-C9-C11-Br12 63°", "delta_e_kj_per_mol": 2.3}